Reaction enthalpies from bond strengths, computed (isolated molecules, 298.15 K, bond dissociation enthalpies in kJ/mol, ±2 kJ/mol)

O=NOCc1ccc([N+](=O)[O-])cc1 + hydrogen ([H][H]) -> O=NO + Cc1ccc([N+](=O)[O-])cc1: ΔH -80.1 kJ/mol
  broken: O-C in O=NOCc1ccc([N+](=O)[O-])cc1 188.4, H-H in hydrogen ([H][H]) 435.4
  formed: O-H in O=NO 330.3, C-H in Cc1ccc([N+](=O)[O-])cc1 373.6